## Bond lengths and angles, calculated (gas phase, atoms numbered as in the SMILES, hydrogens last)

### CCC/C=C\CS(C)(=O)=O

bond,length (Å)
C1-C2,1.521
C2-C3,1.529
C3-C4,1.494
C4=C5,1.337
C5-C6,1.496
C6-S7,1.788
S7-C8,1.766
S7=O9,1.435
S7=O10,1.434

angle,value (degrees)
C1-C2-C3,111.8
C2-C3-C4,111.6
C3-C4-C5,127.3
C4-C5-C6,125.4
C5-C6-S7,114.0
C6-S7-C8,104.0
C6-S7-O9,108.3
C6-S7-O10,107.5
C8-S7-O9,107.9
C8-S7-O10,108.3
O9-S7-O10,119.8

### CN(C)C/C=C/CC#N

bond,length (Å)
C1-N2,1.451
N2-C3,1.451
N2-C4,1.455
C4-C5,1.496
C5=C6,1.331
C6-C7,1.505
C7-C8,1.462
C8#N9,1.156

angle,value (degrees)
C1-N2-C3,110.1
C1-N2-C4,111.0
C3-N2-C4,110.1
N2-C4-C5,111.9
C4-C5-C6,123.5
C5-C6-C7,125.5
C6-C7-C8,113.4
C7-C8-N9,179.5

### CN(C)C/C=C\CC(=O)OO

bond,length (Å)
C1-N2,1.451
N2-C3,1.451
N2-C4,1.453
C4-C5,1.501
C5=C6,1.335
C6-C7,1.505
C7-C8,1.500
C8=O9,1.208
C8-O10,1.350
O10-O11,1.439

angle,value (degrees)
C1-N2-C3,110.7
C1-N2-C4,111.4
C3-N2-C4,111.1
N2-C4-C5,112.9
C4-C5-C6,127.0
C5-C6-C7,127.7
C6-C7-C8,114.9
C7-C8-O9,127.8
C7-C8-O10,110.0
O9-C8-O10,121.8
C8-O10-O11,110.1

### CN(C)C/C=C\CC(C)(C)C

bond,length (Å)
C1-N2,1.450
N2-C3,1.452
N2-C4,1.458
C4-C5,1.497
C5=C6,1.337
C6-C7,1.499
C7-C8,1.543
C8-C9,1.526
C8-C10,1.526
C8-C11,1.526

angle,value (degrees)
C1-N2-C3,110.0
C1-N2-C4,110.2
C3-N2-C4,110.7
N2-C4-C5,111.5
C4-C5-C6,127.1
C5-C6-C7,127.1
C6-C7-C8,114.9
C7-C8-C9,110.4
C7-C8-C10,110.1
C7-C8-C11,108.0
C9-C8-C10,109.5
C9-C8-C11,109.3
C10-C8-C11,109.4

### CN(C)C/C=C/CC1CC1

bond,length (Å)
C1-N2,1.451
N2-C3,1.452
N2-C4,1.458
C4-C5,1.495
C5=C6,1.333
C6-C7,1.497
C7-C8,1.509
C8-C9,1.502
C9-C10,1.506
C10-C8,1.500

angle,value (degrees)
C1-N2-C3,109.9
C1-N2-C4,110.2
C3-N2-C4,110.8
N2-C4-C5,112.1
C4-C5-C6,124.3
C5-C6-C7,124.6
C6-C7-C8,112.1
C7-C8-C9,119.2
C7-C8-C10,119.6
C9-C8-C10,60.2
C8-C9-C10,59.8
C9-C10-C8,59.9